Enthalpies of isomers, calculated (gas phase, 298.15 K, from a machine-learned potential, ±0.2 kcal/mol)

**C8H12F3N**

isomer: enthalpy above the lowest of these (kcal/mol)
- C=C[C@@H](CC)N/C=C\C(F)(F)F: 1.5
- C=C[C@@H](CC)N/C=C/C(F)(F)F: 0.0

**C5H12O3SSi**

- CC(=O)O[C@@H]([SiH3])C[S@@](C)=O: 0.2
- CC(=O)O[C@@H]([SiH3])C[S@](C)=O: 0.0

**C9H15NO3**

- CC(=O)O[C@@H]1CCCC[C@@H]1C(N)=O: 0.8
- CC(=O)O[C@@H]1CCCC[C@H]1C(N)=O: 0.0

**C8H8F3N3O3S**

- N#C[C@@]1(C(F)(F)F)CN(/C=N\O)[C@](S)(C(=O)O)C1: 2.1
- N#C[C@@]1(C(F)(F)F)CN(/C=N\O)[C@@](S)(C(=O)O)C1: 1.8
- N#C[C@@]1(C(F)(F)F)CN(/C=N/O)[C@](S)(C(=O)O)C1: 0.4
- N#C[C@@]1(C(F)(F)F)CN(/C=N/O)[C@@](S)(C(=O)O)C1: 0.0